## Reaction enthalpies from bond strengths (calculated, isolated molecules, 298.15 K, bond dissociation enthalpies in kJ/mol, ±3 kJ/mol)

O=C(NCC(Cc1cnsc1)NO)C1CSCO1 + CCl → C + O=C(NCC(Cc1csnc1Cl)NO)C1CSCO1
Broken: H-C in O=C(NCC(Cc1cnsc1)NO)C1CSCO1 463.3, C-Cl in CCl 349.7
Formed: H-C in C 438.0, C-Cl in O=C(NCC(Cc1csnc1Cl)NO)C1CSCO1 392.8
ΔH = 813.0 - 830.8 = -17.8 kJ/mol

O=C(NCO)C1CCCC1 + OO → O=C(O)NCO + OC1CCCC1
Broken: C-C in O=C(NCO)C1CCCC1 360.4, O-O in OO 209.5
Formed: C-O in O=C(O)NCO 462.7, C-O in OC1CCCC1 389.0
ΔH = 569.9 - 851.7 = -281.8 kJ/mol